Bonds broken and formed, calculated (isolated molecules, 298.15 K, bond dissociation enthalpies in kJ/mol, from a machine-learned potential, ±2 kJ/mol):

O=C(O)c1ccc(O)s1 + methane, C -> Cc1ccc(C(=O)O)s1 + water, O
Broken: C-O in O=C(O)c1ccc(O)s1 466.7, C-H in methane, C 438.0
Formed: C-C in Cc1ccc(C(=O)O)s1 453.9, O-H in water, O 496.4
ΔH = 904.7 - 950.3 = -45.6 kJ/mol

O=[N+]([O-])c1ccc(C2CC2)s1 + hydrogen, [H][H] -> O=[NH+][O-] + 2-cyclopropylthiophene, c1csc(C2CC2)c1
Broken: N-C in O=[N+]([O-])c1ccc(C2CC2)s1 314.1, H-H in hydrogen, [H][H] 435.4
Formed: N-H in O=[NH+][O-] 294.5, C-H in 2-cyclopropylthiophene, c1csc(C2CC2)c1 490.8
ΔH = 749.5 - 785.3 = -35.8 kJ/mol